## Reaction thermochemistry, calculated (isolated molecules, 298.15 K, from a machine-learned potential, ±0.7 kcal/mol)

| reaction | type | heat of reaction (kcal/mol) | Gibbs energy of reaction (kcal/mol) | log10 K |
| --- | --- | --- | --- | --- |
| CC + CSN1CCOC(NC=O)C1 -> CSN1CCOC(NC(C)=O)C1 + C | reverse of the exchange of groups with methane | -9.7 | -9.2 | 6.7 |
| CC(=O)NC1CN(SCCl)CCO1 + Cl -> CSN1CCOC(NC(C)=O)C1 + ClCl | reverse of the chlorination of a saturated carbon | 26.5 | 26.0 | -19.1 |
| CC(=O)O + CSN1CCOC(N)C1 -> CSN1CCOC(NC(C)=O)C1 + O | reverse of the hydrolysis of the C(=O)-N bond | -1.9 | -0.6 | 0.4 |
| CSN1CC(NC(C)=O)OCC1Cl + Cl -> CSN1CCOC(NC(C)=O)C1 + ClCl | reverse of the chlorination of a saturated carbon | 32.7 | 32.4 | -23.7 |
| CSN1CC(O)OC(Cl)C1 + Cl -> CSN1CCOC(O)C1 + ClCl | reverse of the chlorination of a saturated carbon | 31.1 | 30.9 | -22.7 |
| CSN1CC(O)OCC1Cl + Cl -> CSN1CCOC(O)C1 + ClCl | reverse of the chlorination of a saturated carbon | 31.6 | 31.7 | -23.2 |
| CSN1CCOC(=O)C1 + [H][H] -> CSN1CCOC(O)C1 | reverse of the loss of hydrogen from the alcohol | -9.5 | 0.1 | -0.0 |
| CSN1C=COCC1 + O -> CSN1CCOC(O)C1 | reverse of the loss of water | -12.3 | -0.2 | 0.1 |
| CSN1CCOC(S(=O)(=O)CCl)C1 + Cl -> CSN1CCOC(S(C)(=O)=O)C1 + ClCl | reverse of the chlorination of a saturated carbon | 21.9 | 21.3 | -15.6 |